**Enthalpies of isomers of C4H9NSi (calculated, isolated molecules, 298.15 K, machine-learned potential, ±0.7 kJ/mol)**

isomer: ΔH relative to the lowest isomer listed (kJ/mol)
C=C/C=N/C[SiH3]: 0.0
C=C/C=N\C[SiH3]: 1.7